Conformers, computed (isolated molecules, atoms numbered as in the SMILES, hydrogens last, ±0.4 kJ/mol)

**O=C(Oc1ccccc1Cl)c1ccccc1OC(F)(F)F**

conformer: shape, relative energy (kJ/mol)
1: O1-C2-O3-C4 0°; C2-O3-C4-C5 103°; O1-C2-C11-C12 22°; C15-C16-O17-C18 -91°; C16-O17-C18-F19 -54°, 0.00
2: O1-C2-O3-C4 -5°; C2-O3-C4-C5 97°; O1-C2-C11-C12 141°; C15-C16-O17-C18 93°; C16-O17-C18-F19 -63°, 1.86
3: O1-C2-O3-C4 -7°; C2-O3-C4-C5 100°; O1-C2-C11-C12 149°; C15-C16-O17-C18 -75°; C16-O17-C18-F19 -46°, 2.25
4: O1-C2-O3-C4 6°; C2-O3-C4-C5 -105°; O1-C2-C11-C12 21°; C15-C16-O17-C18 75°; C16-O17-C18-F19 45°, 2.25
5: O1-C2-O3-C4 2°; C2-O3-C4-C5 -104°; O1-C2-C11-C12 150°; C15-C16-O17-C18 2°; C16-O17-C18-F19 59°, 8.08

**O=C(Oc1ccccc1F)c1ccccn1**

1: O1-C2-O3-C4 4°; C2-O3-C4-C5 -113°; O1-C2-C11-C12 0°, 0.00
2: O1-C2-O3-C4 -5°; C2-O3-C4-C5 111°; O1-C2-C11-C12 170°, 5.58
3: O1-C2-O3-C4 -154°; C2-O3-C4-C5 -134°; O1-C2-C11-C12 30°, 16.09

**O=C(Oc1ccccc1/N=N/c1ccccc1)[C@@H]1CCCNC1**

1: O1-C2-O3-C4 8°; C2-O3-C4-C5 -113°; C8-C9-N10-N11 20°; N10-N11-C12-C13 18°; O1-C2-C18-C19 20°; C2 on C18 equatorial, 0.00
2: O1-C2-O3-C4 -5°; C2-O3-C4-C5 110°; C8-C9-N10-N11 16°; N10-N11-C12-C13 23°; O1-C2-C18-C19 98°; C2 on C18 equatorial, 1.09
3: O1-C2-O3-C4 6°; C2-O3-C4-C5 -110°; C8-C9-N10-N11 -16°; N10-N11-C12-C13 157°; O1-C2-C18-C19 32°; C2 on C18 equatorial, 1.22
4: O1-C2-O3-C4 -1°; C2-O3-C4-C5 118°; C8-C9-N10-N11 150°; N10-N11-C12-C13 158°; O1-C2-C18-C19 84°; C2 on C18 equatorial, 11.86
5: O1-C2-O3-C4 -5°; C2-O3-C4-C5 122°; C8-C9-N10-N11 148°; N10-N11-C12-C13 156°; O1-C2-C18-C19 138°; C2 on C18 equatorial, 13.44

**O=C(Oc1ccccc1NC1CCCSCCC1)[C@@H]1CCCNC1**

1: O1-C2-O3-C4 -7°; C2-O3-C4-C5 -117°; C8-C9-N10-C11 2°; C9-N10-C11-C12 154°; O1-C2-C19-C20 121°; C2 on C19 axial; hydrogen bond N10-H···O1 2.08 Å, 0.00
2: O1-C2-O3-C4 -3°; C2-O3-C4-C5 86°; C8-C9-N10-C11 12°; C9-N10-C11-C12 148°; O1-C2-C19-C20 -120°; C2 on C19 equatorial, 4.51
3: O1-C2-O3-C4 1°; C2-O3-C4-C5 104°; C8-C9-N10-C11 -20°; C9-N10-C11-C12 86°; O1-C2-C19-C20 105°; C2 on C19 equatorial, 8.22
4: O1-C2-O3-C4 10°; C2-O3-C4-C5 115°; C8-C9-N10-C11 113°; C9-N10-C11-C12 173°; O1-C2-C19-C20 125°; C2 on C19 axial; hydrogen bond N10-H···O1 2.22 Å, 11.72
5: O1-C2-O3-C4 1°; C2-O3-C4-C5 102°; C8-C9-N10-C11 -22°; C9-N10-C11-C12 85°; O1-C2-C19-C20 -131°; C2 on C19 equatorial, 12.69

**O=C(Oc1ccccc1S[C@@H]1CCOC1)[C@@H]1C[C@@H]2NC[C@@H](O)[C@H]2N1**

1: O1-C2-O3-C4 -4°; C2-O3-C4-C5 105°; C8-C9-S10-C11 92°; C9-S10-C11-C12 53°; O1-C2-C16-C17 115°; hydrogen bond N24-H···O1 2.24 Å, 0.00
2: O1-C2-O3-C4 5°; C2-O3-C4-C5 -106°; C8-C9-S10-C11 -93°; C9-S10-C11-C12 48°; O1-C2-C16-C17 115°; hydrogen bond N24-H···O1 2.24 Å, 4.00
3: O1-C2-O3-C4 11°; C2-O3-C4-C5 -103°; C8-C9-S10-C11 -111°; C9-S10-C11-C12 -177°; O1-C2-C16-C17 117°; hydrogen bond O22-H···N24 2.29 Å; hydrogen bond N24-H···O1 2.25 Å, 5.08
4: O1-C2-O3-C4 16°; C2-O3-C4-C5 -109°; C8-C9-S10-C11 84°; C9-S10-C11-C12 -73°; O1-C2-C16-C17 -33°, 5.27

**O=C(Oc1ccccn1)[C@@H]1C[C@@]2(Br)[C@@H](F)SCC[C@H]2S1**

1: O1-C2-O3-C4 -1°; C2-O3-C4-C5 -77°; O1-C2-C10-C11 144°; C11 on C12 axial; Br13 on C12 equatorial; F15 on C14 equatorial; S20 on C19 equatorial, 0.00
2: O1-C2-O3-C4 0°; C2-O3-C4-C5 88°; O1-C2-C10-C11 -37°, 1.22
3: O1-C2-O3-C4 8°; C2-O3-C4-C5 -107°; O1-C2-C10-C11 -24°; C11 on C12 axial; Br13 on C12 equatorial; F15 on C14 equatorial; S20 on C19 equatorial, 2.77
4: O1-C2-O3-C4 9°; C2-O3-C4-C5 -113°; O1-C2-C10-C11 0°, 3.31
5: O1-C2-O3-C4 9°; C2-O3-C4-C5 -114°; O1-C2-C10-C11 -46°, 4.79